## Computed tautomers (isolated molecules, 298.15 K, ±2 kJ/mol)

tautomer A: tautomer B; ΔH (A to B) (kJ/mol); ΔG (A to B) (kJ/mol)
C=CC(N=CC)c1cccs1: C=CNC(C=C)c1cccs1; 19; 21